**Calculated isomers (gas phase, 298.15 K, from a machine-learned potential, ±0.3 kcal/mol)**

C13H16N8S

{"isomer": "C=C[C@]1(C#N)C[C@H]2[C@H](N1)[C@H](N(C)c1nnns1)NC[C@H]2C#N", "delta_h_relative_to_the_lowest_isomer_listed_kcal_per_mol": 2.9}
{"isomer": "C=C[C@]1(C#N)C[C@H]2[C@@H](N1)[C@@H](N(C)c1nnns1)NC[C@H]2C#N", "delta_h_relative_to_the_lowest_isomer_listed_kcal_per_mol": 1.1}
{"isomer": "C=C[C@]1(C#N)C[C@H]2[C@@H](N1)[C@@H](N(C)c1nnns1)NC[C@@H]2C#N", "delta_h_relative_to_the_lowest_isomer_listed_kcal_per_mol": 0.1}
{"isomer": "C=C[C@]1(C#N)C[C@H]2[C@H](N1)[C@@H](N(C)c1nnns1)NC[C@@H]2C#N", "delta_h_relative_to_the_lowest_isomer_listed_kcal_per_mol": 0.0}

C13H16N8O2

{"isomer": "Nc1nnncc1/C=N\\c1ncnc(COC2CCOCC2)n1", "delta_h_relative_to_the_lowest_isomer_listed_kcal_per_mol": 8.2}
{"isomer": "Nc1nnncc1/C=N/c1ncnc(COC2CCOCC2)n1", "delta_h_relative_to_the_lowest_isomer_listed_kcal_per_mol": 0.0}